Calculated electron affinities of radicals (isolated molecules, 298.15 K, ±0.5 kcal/mol)

radical: anion; electron affinity (kcal/mol)
COC(=O)c1cccc(C[NH])n1: COC(=O)c1cccc(C[NH-])n1; 28.1
CS(=O)[C]1CC2CCCC1C2: CS(=O)[C-]1CC2CCCC1C2; 33.4
CC(O)[C](O)C(=O)O: CC(O)[C-](O)C(=O)O; 37.9
[CH2]S(=O)C1CC2CCCC1C2: [CH2-]S(=O)C1CC2CCCC1C2; 39.2
NCCNC(=O)[CH]CO: NCCNC(=O)[CH-]CO; 44.1
[CH2]C(=O)c1ccc2nc(C(C)(C)C)[nH]c2c1: [CH2-]C(=O)c1ccc2nc(C(C)(C)C)[nH]c2c1; 47.1
CC(C)COc1cccc(C[O])c1: CC(C)COc1cccc(C[O-])c1; 51.0
O=CC1CCC(=O)[C](CO)C1: O=CC1CCC(=O)[C-](CO)C1; 52.3
O=CC1C[CH]C(=O)C(CO)C1: O=CC1C[CH-]C(=O)C(CO)C1; 55.5
O=C[C]1CCC(=O)C(CO)C1: O=C[C-]1CCC(=O)C(CO)C1; 55.8
[O]CC1CC(C=O)CCC1=O: O=CC1CCC(=O)C(C[O-])C1; 61.2
[CH2]C(=O)CS(=O)(=O)NCC=C: C=CCNS(=O)(=O)CC([CH2-])=O; 64.8
CC(C)C1=N[N]C=C1: CC(C)c1cc[n-]n1; 65.2
C=CCNS(=O)(=O)[CH]C(C)=O: C=CCNS(=O)(=O)[CH-]C(C)=O; 70.9
[C]#CCc1cccc2ccccc12: [C-]#CCc1cccc2ccccc12; 72.7
NCC[N]C(=O)CCO: NCC[N-]C(=O)CCO; 72.9
C=CC[N]S(=O)(=O)CC(C)=O: C=CC[N-]S(=O)(=O)CC(C)=O; 79.2
CC(=O)c1ccc2c(c1)[N]C(C(C)(C)C)=N2: CC(=O)c1ccc2nc(C(C)(C)C)[n-]c2c1; 80.5
CC(O)C(O)C([O])=O: CC(O)C(O)C(=O)[O-]; 101.8